Computed positions (Å) and forces (kJ/mol/Å, ±0.9), one bond to hydrogen stretched or pressed. Atoms in the order of the SMILES, hydrogens last

molecule            bond    relaxed length (Å)  length (Å)  force on H, away from its neighbour (kJ/mol/Å)  energy above the relaxed shape (kJ/mol)
CC(C)(C)C(=O)C1CC1  C3–H15  1.089               1.002       358.1                                           14.3

CC(C)(C)C(=O)C1CC1

Positions:
C1 0.219 -1.298 -1.445
C2 0.003 -1.088 0.057
C3 1.344 -1.183 0.792
C4 -0.954 -2.144 0.593
C5 -0.589 0.300 0.282
O6 -1.670 0.456 0.817
C7 0.198 1.477 -0.177
C8 0.068 2.739 0.652
C9 -0.598 2.666 -0.674
H10 0.924 -0.581 -1.861
H11 0.616 -2.299 -1.618
H12 -0.722 -1.207 -1.990
H13 1.215 -1.010 1.860
H14 1.761 -2.181 0.656
H15 2.011 -0.521 0.443
H16 -1.918 -2.087 0.091
H17 -1.128 -2.009 1.658
H18 -0.531 -3.136 0.429
H19 1.152 1.295 -0.645
H20 -0.562 2.653 1.525
H21 0.952 3.348 0.753
H22 -1.669 2.531 -0.677
H23 -0.179 3.225 -1.494

Forces:
C1 -3.0 1.1 -0.3
C2 -3.1 -7.3 5.0
C3 -223.2 -220.3 118.1
C4 -3.1 0.4 -3.9
C5 -2.9 1.2 0.4
O6 3.0 -0.4 -1.0
C7 -0.8 0.8 1.9
C8 0.3 -1.0 -0.5
C9 -1.1 -0.9 1.3
H10 1.2 1.1 -1.2
H11 0.2 -0.8 -0.1
H12 1.7 -0.9 0.8
H13 -4.3 -5.7 2.1
H14 -4.7 -5.6 2.9
H15 236.1 238.2 -125.6
H16 0.5 -1.0 0.6
H17 0.1 0.6 1.3
H18 0.1 0.1 -0.1
H19 0.9 -0.5 -0.4
H20 0.1 0.0 -0.5
H21 -0.1 0.2 0.2
H22 1.2 0.1 -0.2
H23 0.6 0.5 -1.0